Geometry, calculated (gas phase, Å, at the energy minimum)

**c1ccc(O[C@@H]2C[C@H](CC[C@H]3CCCCSC3)CS2)cc1, C18H26OS2**

Rotational constants (GHz): 0.854, 0.079, 0.077

47
c1ccc(O[C@@H]2C[C@H](CC[C@H]3CCCCSC3)CS2)cc1 C18H26OS2
H -4.0926 -5.3460 -2.0724
H 2.1664 0.5527 1.8626
C -1.7619 -0.3225 1.0459
C 0.9821 2.3669 0.2920
H 3.1908 3.4205 -0.4817
C -6.4368 -3.8239 -0.1685
C -0.1290 1.6156 1.0239
H -2.5650 0.4019 1.2003
H 0.2204 -0.3651 0.2494
H -0.3420 0.8032 -1.8101
C 3.1543 2.4180 -0.9158
C 2.2282 1.5510 -0.0574
C 5.4707 1.9408 1.3348
H 1.9261 0.6884 -0.6628
C 4.5915 1.9176 -1.1001
H 1.2966 3.2182 0.9023
C -1.1300 0.6029 -1.0866
H 5.4721 3.5692 -0.0581
H 6.1910 2.4406 1.9826
C -4.3480 -2.6336 -0.0758
H 0.5820 2.7884 -0.6345
C -5.6833 -2.7634 0.3063
S 3.8722 2.1630 2.1529
O -3.6904 -1.5576 0.4487
H 4.6229 0.8240 -1.0935
H 5.7007 0.8734 1.3568
C -5.8709 -4.7656 -1.0264
H 0.1934 1.3573 2.0356
C -4.5442 -4.6275 -1.4030
S -1.9724 -0.9285 -1.5752
C 5.5833 2.4830 -0.0820
H -1.4729 -0.7181 2.0196
H 6.6008 2.2768 -0.4262
H -7.4702 -3.9185 0.1341
C -0.6049 0.3497 0.3219
C 2.9070 0.9770 1.1855
H -2.7454 -3.4747 -1.2580
H 3.5853 0.1660 0.9183
C -2.3172 -1.4280 0.1616
H -0.9840 2.2872 1.1445
H -6.4598 -5.5925 -1.3951
H -1.8237 -2.3844 0.3375
H -6.1056 -2.0256 0.9730
H 2.6787 2.5267 -1.8931
C -3.7724 -3.5636 -0.9357
H -1.8311 1.4391 -1.0885
H 4.9374 2.2201 -2.0896

**c1ccc(O[C@@H]2C[C@@H]3CCSC[C@H]3CN2)cc1, C14H19NOS**

Rotational constants (GHz): 1.042, 0.212, 0.198

36
c1ccc(O[C@@H]2C[C@@H]3CCSC[C@H]3CN2)cc1 C14H19NOS
H 0.4027 -0.0147 -3.1927
H 1.5466 -4.6811 -2.0691
C 0.6671 -1.0372 -2.9633
H 0.0413 1.5846 -0.1708
H 1.8245 0.1651 1.7824
C -0.8480 -1.1401 0.3433
C 1.1495 0.0930 0.9271
H 0.0665 -3.4041 -0.5970
C 0.4712 -2.9286 -1.4785
H -2.9066 2.0387 2.1343
H -2.2460 2.5837 0.5955
H 0.9322 -1.9408 0.8902
C -1.3456 3.5016 2.3038
H -1.2938 -2.1329 0.4040
H -1.0744 3.2634 3.3347
H 1.8781 -1.3217 -4.6993
H 1.7651 0.0590 0.0216
H 1.9598 2.6758 0.9524
C -1.9788 2.3025 1.6173
C -1.8013 -0.0827 0.8867
H -2.4854 -0.5510 1.5949
H -0.8427 0.7783 2.6055
H -2.0301 4.3483 2.3248
C -1.0715 1.0757 1.5757
N 0.3633 -1.1324 1.0961
H -2.3967 0.2919 0.0530
C 0.2586 1.3439 0.8729
H 1.2698 2.2860 2.5274
S 0.1265 4.0736 1.4286
O -0.6628 -0.8100 -1.0574
C 1.8205 -3.0918 -3.4812
C 1.4897 -1.7760 -3.7985
C 0.1538 -1.6087 -1.7974
C 1.3058 -3.6584 -2.3242
H 2.4683 -3.6639 -4.1289
C 1.0228 2.5110 1.4864

**c1ccc(O[C@@H]2CC[C@H]3CCC[C@@H]3O2)cc1, C14H18O2**

Rotational constants (GHz): 1.359, 0.267, 0.234

34
c1ccc(O[C@@H]2CC[C@H]3CCC[C@@H]3O2)cc1 C14H18O2
O -0.3778 -0.4167 0.3738
H -3.4996 1.0670 3.0637
C 0.9425 0.0087 0.0891
C 0.3733 -1.0618 -2.4618
H 2.9690 -3.5571 -3.8743
C 0.2636 -1.5314 -3.7693
C -0.5518 1.1744 2.2076
H -1.6083 2.3587 3.7178
H 2.6534 0.8569 1.0289
C 1.1888 -2.4260 -4.2880
C 2.2411 -2.8592 -3.4849
C -2.9586 1.4653 2.2079
H 1.7725 -0.3156 2.0086
H 0.8975 0.7900 -0.6855
C 2.3690 -2.3947 -2.1850
H -3.6185 2.1809 1.7211
H -0.5649 -1.1974 -4.3781
H 3.1834 -2.7129 -1.5502
H -1.5053 3.1003 2.1289
O 1.6601 -1.0863 -0.3860
H 1.0908 -2.7862 -5.3016
C -1.1210 0.6672 0.8944
H -3.2014 0.2590 0.3652
C 1.6580 0.5265 1.3243
C -1.6344 2.1494 2.6501
C -2.5555 0.3266 1.2376
H -0.5395 0.3159 2.8893
H 1.3493 1.9422 2.9323
H -2.5652 -0.6409 1.7399
C 0.8699 1.6540 1.9963
H -1.1015 1.4973 0.1678
H -0.3775 -0.4020 -2.0572
C 1.4380 -1.4920 -1.6760
H 0.8605 2.5399 1.3533